# Vibrations (calculated, gas phase, harmonic)

## COC(=O)c1cccc(C(=O)N/C=C/c2csnn2)n1, C12H10N4O3S

Frequencies (harmonic, cm-1): 27, 30, 40, 44, 73, 96, 96, 116, 157, 164, 175, 179, 210, 254, 305, 338, 352, 354, 398, 425, 435, 492, 496, 527, 556, 575, 657, 694, 700, 714, 718, 768, 772, 776, 806, 815, 863, 867, 873, 899, 932, 966, 989, 996, 1013, 1017, 1027, 1077, 1097, 1136, 1162, 1178, 1185, 1222, 1228, 1258, 1272, 1318, 1333, 1345, 1362, 1370, 1456, 1477, 1497, 1498, 1506, 1527, 1578, 1620, 1639, 1703, 1748, 1780, 3068, 3151, 3185, 3202, 3206, 3225, 3229, 3242, 3261, 3570
Zero-point energy: 135.4 kcal/mol
Entropy at 298.15 K (vibrations below 60 cm^-1 counted as 60): 581.2 J/(mol K)
Rotational constants (GHz): 0.700, 0.106, 0.092

## C[P@](CS(N)(=O)=O)[C@@H]1CC[C@H](C(=O)C[C@@H]2CCCCN2)CC1, C15H29N2O3PS

Frequencies (harmonic, cm-1): 9, 19, 30, 32, 56, 64, 76, 91, 110, 131, 148, 179, 180, 194, 211, 222, 233, 244, 254, 271, 292, 315, 332, 340, 343, 348, 387, 415, 432, 437, 448, 460, 481, 499, 522, 537, 586, 598, 636, 691, 714, 740, 761, 773, 788, 795, 798, 817, 841, 849, 864, 878, 897, 901, 911, 920, 925, 938, 947, 956, 976, 1006, 1020, 1046, 1076, 1086, 1087, 1094, 1097, 1111, 1114, 1117, 1122, 1157, 1165, 1168, 1177, 1183, 1199, 1209, 1214, 1235, 1247, 1277, 1293, 1303, 1309, 1316, 1320, 1328, 1333, 1356, 1370, 1371, 1376, 1380, 1386, 1389, 1393, 1395, 1403, 1420, 1422, 1428, 1444, 1470, 1479, 1481, 1482, 1489, 1490, 1495, 1498, 1502, 1508, 1513, 1585, 1754, 2941, 2947, 2986, 3019, 3022, 3023, 3024, 3027, 3034, 3037, 3038, 3039, 3045, 3054, 3072, 3076, 3080, 3080, 3082, 3083, 3086, 3091, 3105, 3127, 3130, 3140, 3518, 3533, 3648
Zero-point energy: 278.2 kcal/mol
Entropy at 298.15 K (vibrations below 60 cm^-1 counted as 60): 680.5 J/(mol K)
Rotational constants (GHz): 0.443, 0.093, 0.084

## C[P@](CS(N)(=O)=O)[C@@H]1CC[C@@H](C(=O)C[C@H]2CCCCN2)CC1, C15H29N2O3PS

Frequencies (harmonic, cm-1): 14, 17, 33, 39, 50, 59, 78, 95, 109, 122, 140, 151, 186, 205, 210, 224, 237, 240, 248, 258, 281, 316, 331, 336, 343, 364, 381, 414, 440, 448, 457, 459, 473, 496, 501, 536, 550, 581, 630, 692, 714, 722, 747, 776, 796, 804, 807, 820, 842, 848, 871, 885, 891, 898, 912, 915, 926, 929, 953, 973, 978, 1007, 1024, 1051, 1073, 1078, 1080, 1094, 1099, 1109, 1122, 1125, 1128, 1161, 1166, 1170, 1178, 1180, 1212, 1222, 1236, 1246, 1254, 1270, 1294, 1303, 1307, 1314, 1316, 1324, 1334, 1339, 1363, 1371, 1373, 1381, 1383, 1387, 1389, 1396, 1405, 1411, 1421, 1425, 1444, 1472, 1477, 1479, 1485, 1488, 1489, 1496, 1498, 1504, 1509, 1514, 1586, 1755, 2940, 2944, 2982, 3002, 3017, 3021, 3022, 3023, 3026, 3029, 3035, 3037, 3042, 3061, 3069, 3071, 3074, 3076, 3080, 3083, 3086, 3090, 3098, 3124, 3126, 3135, 3523, 3536, 3651
Zero-point energy: 278.0 kcal/mol
Entropy at 298.15 K (vibrations below 60 cm^-1 counted as 60): 683.3 J/(mol K)
Rotational constants (GHz): 0.727, 0.068, 0.067